## Conformers, computed (isolated molecules, atoms numbered as in the SMILES, hydrogens last, machine-learned potential, ±0.1 kcal/mol)

### C=C(CO/C=C\c1ccccc1)[N+](=O)[O-]

conformer: shape, energy above the lowest (kcal/mol)
1: C1-C2-C3-O4 2°; C2-C3-O4-C5 83°; C3-O4-C5-C6 -154°; C5-C6-C7-C8 169°; C1-C2-N13-O14 180°, 0.00
2: C1-C2-C3-O4 2°; C2-C3-O4-C5 81°; C3-O4-C5-C6 -157°; C5-C6-C7-C8 170°; C1-C2-N13-O14 179°, 0.00
3: C1-C2-C3-O4 2°; C2-C3-O4-C5 83°; C3-O4-C5-C6 -162°; C5-C6-C7-C8 176°; C1-C2-N13-O14 179°, 0.05
4: C1-C2-C3-O4 -3°; C2-C3-O4-C5 173°; C3-O4-C5-C6 177°; C5-C6-C7-C8 -11°; C1-C2-N13-O14 2°, 0.98

### C=C(CO/C=C/c1ccccc1)c1ccco1

1: C1-C2-C3-O4 113°; C2-C3-O4-C5 179°; C3-O4-C5-C6 -1°; C5-C6-C7-C8 -26°; C1-C2-C13-C14 180°, 0.00
2: C1-C2-C3-O4 5°; C2-C3-O4-C5 178°; C3-O4-C5-C6 2°; C5-C6-C7-C8 27°; C1-C2-C13-C14 -178°, 0.27
3: C1-C2-C3-O4 -9°; C2-C3-O4-C5 -82°; C3-O4-C5-C6 7°; C5-C6-C7-C8 -157°; C1-C2-C13-C14 178°, 0.30

### C=C(CO/C=C\c1ccccc1)c1cccs1

1: C1-C2-C3-O4 120°; C2-C3-O4-C5 -65°; C3-O4-C5-C6 168°; C5-C6-C7-C8 -171°; C1-C2-C13-C14 -166°, 0.00
2: C1-C2-C3-O4 130°; C2-C3-O4-C5 -57°; C3-O4-C5-C6 141°; C5-C6-C7-C8 -149°; C1-C2-C13-C14 168°, 0.34
3: C1-C2-C3-O4 118°; C2-C3-O4-C5 -76°; C3-O4-C5-C6 159°; C5-C6-C7-C8 174°; C1-C2-C13-C14 172°, 0.39
4: C1-C2-C3-O4 117°; C2-C3-O4-C5 178°; C3-O4-C5-C6 -161°; C5-C6-C7-C8 172°; C1-C2-C13-C14 -173°, 0.43
5: C1-C2-C3-O4 -124°; C2-C3-O4-C5 67°; C3-O4-C5-C6 -140°; C5-C6-C7-C8 -9°; C1-C2-C13-C14 44°, 0.85

### C=C(CO/C=C/c1ccco1)C(N)=O

1: C1-C2-C3-O4 130°; C2-C3-O4-C5 -76°; C3-O4-C5-C6 1°; C5-C6-C7-C8 -179°; C1-C2-C12-N13 -177°, 0.00
2: C1-C2-C3-O4 -121°; C2-C3-O4-C5 68°; C3-O4-C5-C6 175°; C5-C6-C7-C8 179°; C1-C2-C12-N13 170°, 0.07
3: C1-C2-C3-O4 -4°; C2-C3-O4-C5 -179°; C3-O4-C5-C6 -1°; C5-C6-C7-C8 179°; C1-C2-C12-N13 21°, 0.09
4: C1-C2-C3-O4 9°; C2-C3-O4-C5 80°; C3-O4-C5-C6 -3°; C5-C6-C7-C8 -180°; C1-C2-C12-N13 30°, 0.54

### C=C(CO/C=C/c1ccco1)C1CC1

1: C1-C2-C3-O4 125°; C2-C3-O4-C5 176°; C3-O4-C5-C6 2°; C5-C6-C7-C8 -179°; C1-C2-C12-C13 22°, 0.00
2: C1-C2-C3-O4 2°; C2-C3-O4-C5 -180°; C3-O4-C5-C6 1°; C5-C6-C7-C8 -178°; C1-C2-C12-C13 95°, 0.08
3: C1-C2-C3-O4 -141°; C2-C3-O4-C5 73°; C3-O4-C5-C6 -2°; C5-C6-C7-C8 178°; C1-C2-C12-C13 -21°, 0.39
4: C1-C2-C3-O4 123°; C2-C3-O4-C5 177°; C3-O4-C5-C6 0°; C5-C6-C7-C8 179°; C1-C2-C12-C13 -86°, 0.47
5: C1-C2-C3-O4 6°; C2-C3-O4-C5 81°; C3-O4-C5-C6 -6°; C5-C6-C7-C8 179°; C1-C2-C12-C13 93°, 0.51

### C=C(CO/C=C\c1ccco1)C1CC1

1: C1-C2-C3-O4 123°; C2-C3-O4-C5 -71°; C3-O4-C5-C6 160°; C5-C6-C7-C8 2°; C1-C2-C12-C13 -89°, 0.00
2: C1-C2-C3-O4 129°; C2-C3-O4-C5 -67°; C3-O4-C5-C6 159°; C5-C6-C7-C8 3°; C1-C2-C12-C13 89°, 0.27
3: C1-C2-C3-O4 124°; C2-C3-O4-C5 171°; C3-O4-C5-C6 -178°; C5-C6-C7-C8 -3°; C1-C2-C12-C13 91°, 1.06
4: C1-C2-C3-O4 121°; C2-C3-O4-C5 165°; C3-O4-C5-C6 171°; C5-C6-C7-C8 0°; C1-C2-C12-C13 20°, 1.09
5: C1-C2-C3-O4 125°; C2-C3-O4-C5 -180°; C3-O4-C5-C6 -175°; C5-C6-C7-C8 -1°; C1-C2-C12-C13 -6°, 1.21